Calculated electron affinities of radicals (gas phase, 298.15 K, ±0.5 kcal/mol)

radical: anion; electron affinity (kcal/mol)
[CH2]C(=O)NCCCCC(N)=O: [CH2-]C(=O)NCCCCC(N)=O; 50.3
CC(=O)NCCC[CH]C(N)=O: CC(=O)NCCC[CH-]C(N)=O; 48.6
CC(=O)NCCCCC([NH])=O: CC(=O)NCCCCC([NH-])=O; 80.2